# Tautomeric equilibria, calculated (isolated molecules, 298.15 K, from a machine-learned potential, ±0.016 eV)

| tautomer A | tautomer B | ΔH (A to B) (eV) | ΔG (A to B) (eV) | B at equilibrium (%) |
| --- | --- | --- | --- | --- |
| N#Cc1c[nH]c(S)n1 | N#Cc1c[nH]c(=S)[nH]1 | -0.140 | -0.107 | 98 |
| N#Cc1c[nH]c(S)n1 | N#Cc1cnc(S)[nH]1 | 0.021 | 0.021 | 31 |
| N#Cc1nc(N)c[nH]1 | N#Cc1ncc(N)[nH]1 | 0.102 | 0.091 | 3 |
| N#Cc1nc(S)c[nH]1 | N#CC1=NCC(=S)N1 | 0.298 | 0.337 | <1 |
| N#Cc1nc(S)c[nH]1 | N#Cc1ncc(S)[nH]1 | -0.016 | 0.013 | 38 |
| N#Cc1nc(S)c[nH]1 | N#CC1=NC(=S)CN1 | 0.622 | 0.648 | <1 |
| N#Cc1nc(S)c[nH]1 | N#CC1=NCC(S)=N1 | 0.529 | 0.564 | <1 |